Binding of pairs of molecules (calculated, gas phase, best geometry found, against the relaxed molecules far apart, ±0.4 kJ/mol):

pair,binding energy (kJ/mol),closest contact
N#C[C@@H](O)CF with COC=O,34,H···O 1.82 Å
ClC[C@@H]1C=CC1 with O,15,H···O 2.44 Å